## Calculated tautomers (gas phase, 298.15 K, ±0.016 eV)

{"tautomer_a": "C#CCNC(N)=O", "tautomer_b": "C#CCNC(=N)O", "delta_h_a_to_b_ev": 0.653, "delta_g_a_to_b_ev": 0.664}
{"tautomer_a": "C#CCNC(N)=O", "tautomer_b": "C#CCN=C(N)O", "delta_h_a_to_b_ev": 0.564, "delta_g_a_to_b_ev": 0.593}
{"tautomer_a": "CCc1nnc(S)[nH]1", "tautomer_b": "CCc1nc(=S)[nH][nH]1", "delta_h_a_to_b_ev": 0.382, "delta_g_a_to_b_ev": 0.419}
{"tautomer_a": "CCc1nnc(S)[nH]1", "tautomer_b": "CCc1n[nH]c(S)n1", "delta_h_a_to_b_ev": -0.260, "delta_g_a_to_b_ev": -0.259}
{"tautomer_a": "CCc1nnc(S)[nH]1", "tautomer_b": "CC=C1NNC(=S)N1", "delta_h_a_to_b_ev": 0.725, "delta_g_a_to_b_ev": 0.751}
{"tautomer_a": "CCc1nnc(S)[nH]1", "tautomer_b": "CC=C1N=C(S)NN1", "delta_h_a_to_b_ev": 1.090, "delta_g_a_to_b_ev": 1.110}
{"tautomer_a": "O=C=CC=CC1CO1", "tautomer_b": "OC#CC=CC1CO1", "delta_h_a_to_b_ev": 1.329, "delta_g_a_to_b_ev": 1.276}
{"tautomer_a": "C=COC(=O)CCC#N", "tautomer_b": "C=COC(O)=CCC#N", "delta_h_a_to_b_ev": 1.081, "delta_g_a_to_b_ev": 1.091}